## Bond strengths (calculated, isolated molecules, 298.15 K, ±2 kJ/mol)

### O=[N+]([O-])c1ccc(C2CC2)o1

bond: radicals formed | bond dissociation enthalpy (kJ/mol)
C-N: O=[N+][O-] + [c]1ccc(C2CC2)o1 | 323
C-H: O=[N+]([O-])c1ccc([C]2CC2)o1 + hydrogen atom ([H]) | 401
C-H: O=[N+]([O-])c1ccc(C2[CH]C2)o1 + hydrogen atom ([H]) | 456
C-H: O=[N+]([O-])c1c[c]c(C2CC2)o1 + hydrogen atom ([H]) | 505
C-H: O=[N+]([O-])c1[c]cc(C2CC2)o1 + hydrogen atom ([H]) | 510
C-C: O=[N+]([O-])c1cc[c]o1 + [CH]1CC1 | 520

### Sc1ccc2ccc(S)nc2c1

S-H: [S]c1ccc2ccc(S)nc2c1 + hydrogen atom ([H]) | 340
C-S: Sc1ccc2cc[c]nc2c1 + sulfanyl radical ([SH]) | 355
S-H: [S]c1ccc2ccc(S)cc2n1 + hydrogen atom ([H]) | 364
C-S: sulfanyl radical ([SH]) + Sc1ccc2cc[c]cc2n1 | 369
C-H: Sc1ccc2[c]cc(S)nc2c1 + hydrogen atom ([H]) | 471
C-H: Sc1c[c]c2ccc(S)nc2c1 + hydrogen atom ([H]) | 473
C-H: Sc1[c]cc2ccc(S)nc2c1 + hydrogen atom ([H]) | 475
C-H: Sc1ccc2c[c]c(S)nc2c1 + hydrogen atom ([H]) | 476
C-H: Sc1[c]c2nc(S)ccc2cc1 + hydrogen atom ([H]) | 482

### CS(=O)(=O)c1csc(C(F)(F)F)n1

C-S: methyl radical ([CH3]) + O=[S](=O)c1csc(C(F)(F)F)n1 | 311
C-S: C[S](=O)=O + FC(F)(F)c1n[c]cs1 | 343
C-H: [CH2]S(=O)(=O)c1csc(C(F)(F)F)n1 + hydrogen atom ([H]) | 439
C-C: CS(=O)(=O)c1cs[c]n1 + F[C](F)F | 440
C-F: CS(=O)(=O)c1csc([C](F)F)n1 + fluorine atom ([F]) | 487
C-H: CS(=O)(=O)c1[c]sc(C(F)(F)F)n1 + hydrogen atom ([H]) | 509